# Electron affinities of radicals (computed, isolated molecules, 298.15 K, ±0.5 kcal/mol)

radical: anion; electron affinity (kcal/mol)
C[Si](C)(C)CC([O])=CBr: C[Si](C)(C)CC([O-])=CBr; 51.0
C[Si](C)(C)C=C([O])Cc1ccccc1: C[Si](C)(C)C=C([O-])Cc1ccccc1; 55.2
C[Si](C)(C)C=C([O])CC(F)F: C[Si](C)(C)C=C([O-])CC(F)F; 60.6